# Reaction energies (computed, isolated molecules, 298.15 K, from a machine-learned potential, ±2 kJ/mol)

reaction: ΔH (kJ/mol), Gibbs energy of reaction (kJ/mol)
- C=CCC(O)CCN = C=CCC(=O)CCN + [H][H]: 61, 21
- C=CCC(O)CCN + BrBr = NCCC(O)CC(Br)CBr: -124, -75
- C=CCC(O)CCN + Cl = CC(Cl)CC(O)CCN: -86, -40
- C=CCC(O)CCN + ClCl = C=CCC(O)(Cl)CCN + Cl: -159, -156
- C=CCC(O)CCN + O = NCCC(O)CCCO: -40, 5
- C=CCC(O)CCN + ClCl = C=CC(Cl)C(O)CCN + Cl: -126, -126
- C=CCC(O)CCN + [H][H] = CCCC(O)CCN: -132, -97
- C=CCC(O)CCN + Br = NCCC(O)CCCBr: -78, -35